**Computed geometry (isolated molecules, Å, at the energy minimum)**

20
C6H11NO2
O 0.888 0.782 -0.767
H -0.294 -1.309 0.600
C -0.344 -1.288 -0.480
C 1.299 0.801 0.612
H 3.191 1.348 0.162
N 2.438 1.645 0.767
H 0.075 -0.264 -2.274
C -1.084 -2.394 -1.155
O -2.452 -2.449 -0.763
H -2.808 -1.562 -0.851
C 0.203 1.283 1.519
H 2.201 2.602 0.541
H -1.694 2.133 1.806
H 0.441 1.236 2.574
H 1.588 -0.219 0.876
C 0.179 -0.288 -1.196
H -1.198 1.825 0.048
H -0.675 -3.365 -0.881
H -0.994 -2.291 -2.241
C -0.959 1.775 1.101

Structure: C=C[C@H](N)O/C=C/CO

20
C6H11NO2
C -3.288 -0.500 -0.141
O 1.182 0.837 1.993
C 1.346 0.241 -0.876
H 0.443 0.928 1.383
H 0.175 -2.112 -0.215
H 1.451 -0.220 -1.853
H 3.188 0.766 1.846
H 3.373 0.328 -0.536
H -3.223 -1.525 0.192
H -0.824 -1.487 0.922
H -4.235 0.009 -0.045
C -0.888 -0.509 -0.841
C 2.351 1.141 1.259
H 2.483 2.226 1.174
N -0.731 -1.692 -0.064
C 2.398 0.528 -0.112
H -2.307 1.142 -1.015
O 0.060 0.543 -0.514
C -2.235 0.120 -0.667
H -0.716 -0.764 -1.891

Structure: C=C[C@H](N)O/C=C\CO

19
C8H7NO2S
H -1.243 -1.954 -0.238
C -0.497 -1.174 -0.247
H 0.241 -0.701 2.999
H -1.082 -1.688 2.348
O -2.775 0.146 2.163
H 2.993 0.839 -1.896
C 0.158 -0.707 -1.422
C 1.693 0.617 -3.502
C -1.550 0.366 2.678
C 1.943 1.026 -2.121
S 1.095 0.669 0.517
C -0.581 -0.724 2.287
C -0.091 -0.528 0.884
N 1.483 0.281 -4.588
H -0.022 -1.090 -2.415
O -1.279 1.328 3.344
H -3.321 0.900 2.421
C 1.050 0.291 -1.161
H 1.786 2.103 -2.052

Structure: N#CCc1ccc(CC(=O)O)s1

27
C12H13NO
H 1.703 -1.763 -1.540
C 2.586 4.119 2.593
H -3.244 -4.051 -2.408
H -1.841 -0.720 0.607
H -0.569 3.486 1.164
O 0.586 5.390 2.366
H 3.217 3.882 1.737
C 0.650 -1.918 -1.352
C 0.238 1.017 0.472
C 0.982 2.050 1.170
H -1.901 -4.242 -3.536
C 0.449 3.250 1.451
N 0.781 -0.114 0.224
H 0.444 -3.512 -2.761
H 2.947 5.021 3.075
C 1.161 4.339 2.155
H 1.996 1.797 1.452
H -3.087 -2.468 -0.593
H -1.938 -5.176 -2.047
C -2.041 -2.309 -0.820
H -0.783 1.258 0.160
C -2.169 -4.202 -2.481
C 0.008 -1.099 -0.423
C -0.062 -2.897 -2.029
C -1.343 -1.311 -0.149
H 2.646 3.282 3.288
C -1.418 -3.110 -1.774

Structure: CC(=O)/C=C/C=N/c1ccc(C)cc1

18
C5H8N2O2S
N 0.606 0.552 0.246
H -1.485 0.774 2.252
S -2.128 0.691 0.001
H 3.634 0.236 -0.898
H -3.257 0.666 2.021
H 1.687 -1.475 -1.937
C 3.034 0.048 -0.009
H -0.868 -1.335 -2.049
H 3.155 0.879 0.678
C -2.288 0.283 1.709
N 1.126 -0.902 -1.333
H 3.406 -0.858 0.470
O -3.041 -0.113 -0.760
C 1.592 -0.077 -0.347
O -2.158 2.116 -0.111
C -0.239 -0.797 -1.365
C -0.531 0.108 -0.387
H -2.244 -0.796 1.819

Structure: Cc1nc(S(C)(=O)=O)c[nH]1